# Enthalpies of homolysis of CS(=O)(=O)c1cccc2cc(C3CC3)[nH]c12, calculated (gas phase, 298.15 K, ±0.6 kcal/mol)

bond: radicals formed; enthalpy of homolysis (kcal/mol)
C-C: CS(=O)(=O)c1cccc2c[c][nH]c12 + [CH]1CC1; 120.9
C-H: CS(=O)(=O)c1cccc2[c]c(C3CC3)[nH]c12 + [H] (hydrogen atom); 120.0
C-H: CS(=O)(=O)c1[c]ccc2cc(C3CC3)[nH]c12 + [H] (hydrogen atom); 114.7
C-H: CS(=O)(=O)c1c[c]cc2cc(C3CC3)[nH]c12 + [H] (hydrogen atom); 113.4
C-H: CS(=O)(=O)c1cc[c]c2cc(C3CC3)[nH]c12 + [H] (hydrogen atom); 113.1
C-H: CS(=O)(=O)c1cccc2cc(C3[CH]C3)[nH]c12 + [H] (hydrogen atom); 108.5
C-H: [CH2]S(=O)(=O)c1cccc2cc(C3CC3)[nH]c12 + [H] (hydrogen atom); 103.9
C-H: CS(=O)(=O)c1cccc2cc([C]3CC3)[nH]c12 + [H] (hydrogen atom); 95.7
N-H: CS(=O)(=O)c1cccc2c1[N]C(C1CC1)=C2 + [H] (hydrogen atom); 94.8
C-S: C[S](=O)=O + [c]1cccc2cc(C3CC3)[nH]c12; 88.4
C-S: [CH3] (methyl radical) + O=[S](=O)c1cccc2cc(C3CC3)[nH]c12; 72.0